Calculated heats of reaction (isolated molecules, 298.15 K, machine-learned potential, ±0.7 kcal/mol)

{"reaction": "CC(=O)CCN(C)C(C)=O + NO → CC(=O)N(C)CCC(C)=NO + O", "type": "oxime formation", "heat_of_reaction_kcal_per_mol": -10.1}
{"reaction": "CC(=O)CN(C)C(=O)CC(F)(F)F + ClCl → CC(=O)C(Cl)N(C)C(=O)CC(F)(F)F + Cl", "type": "chlorination of a saturated carbon", "heat_of_reaction_kcal_per_mol": -27.2}
{"reaction": "CC(=O)CN(C)C(=O)CC(N)=O + CO → COC(C)(O)CN(C)C(=O)CC(N)=O", "type": "addition of methanol to the carbonyl group", "heat_of_reaction_kcal_per_mol": -9.0}
{"reaction": "CC(=O)CN(C)C(=O)CC=O + NO → CC(CN(C)C(=O)CC=O)=NO + O", "type": "oxime formation", "heat_of_reaction_kcal_per_mol": -10.9}
{"reaction": "CC(=O)CN(C)C(=O)CF + NO → CC(CN(C)C(=O)CF)=NO + O", "type": "oxime formation", "heat_of_reaction_kcal_per_mol": -11.1}
{"reaction": "CC(=O)CN(C)C(=O)CN + NO → CC(CN(C)C(=O)CN)=NO + O", "type": "oxime formation", "heat_of_reaction_kcal_per_mol": -10.9}
{"reaction": "CC(=O)CN(C)C(=O)CN(C)C + C#N → CN(C)CC(=O)N(C)CC(C)(O)C#N", "type": "addition of hydrogen cyanide to the carbonyl group", "heat_of_reaction_kcal_per_mol": -13.5}
{"reaction": "CC(=O)CN(C)C(=O)COC(C)=O + O → CC(=O)OCC(=O)N(C)CC(C)(O)O", "type": "hydration of the carbonyl group", "heat_of_reaction_kcal_per_mol": -7.1}
{"reaction": "CC(=O)CN(C)C(=O)C[N+](=O)[O-] + O → CN(CC(C)(O)O)C(=O)C[N+](=O)[O-]", "type": "hydration of the carbonyl group", "heat_of_reaction_kcal_per_mol": -7.6}
{"reaction": "CC(=O)N(C)CC#N + O → CC(=O)O + CNCC#N", "type": "hydrolysis of the C(=O)-N bond", "heat_of_reaction_kcal_per_mol": 3.3}
{"reaction": "CC(=O)N(C)CC(F)F + O → CC(=O)O + CNCC(F)F", "type": "hydrolysis of the C(=O)-N bond", "heat_of_reaction_kcal_per_mol": 5.0}
{"reaction": "CC(=O)N(C)CCCl + ClCl → CC(=O)N(C)C(Cl)CCl + Cl", "type": "chlorination of a saturated carbon", "heat_of_reaction_kcal_per_mol": -30.4}